# Electron affinities of radicals, calculated (isolated molecules, 298.15 K, ±0.02 eV)

radical: anion | electron affinity (eV)
O[N]C1CCCCCC1: O[N-]C1CCCCCC1 | 0.426
[O]NC1CCCCCC1: [O-]NC1CCCCCC1 | 0.505
CP(C)CC=N[O]: CP(C)CC=N[O-] | 1.713
N#C[CH]CCCOO: N#C[CH-]CCCOO | 1.735
[CH2]C(=O)OCCC=C: C=CCCOC([CH2-])=O | 1.820
N#CCCCCO[O]: N#CCCCCO[O-] | 1.857
C=C[C](Cl)S(C)=O: C=C[C-](Cl)S(C)=O | 1.914
[CH2]C(=O)NC(C)=CC=C: C=CC=C(C)NC([CH2-])=O | 1.986
[CH2]S(=O)C(Cl)C=C: C=CC(Cl)S([CH2-])=O | 2.142
NC([CH]C(=O)O)CCO: NC([CH-]C(=O)O)CCO | 2.229
C=CC=C(C)[N]C(C)=O: C=CC=C(C)[N-]C(C)=O | 2.257
O=C(O)[CH]CC(O)O: O=C(O)[CH-]CC(O)O | 2.431
[NH]c1nnns1: [NH-]c1nnns1 | 3.139
BrC1=N[N]C=C1: Brc1cc[n-]n1 | 3.282
NC(CCO)CC([O])=O: NC(CCO)CC(=O)[O-] | 3.824
[O]C(=O)CCC(O)O: O=C([O-])CCC(O)O | 4.009